# Enthalpies of homolysis of Cc1cccc(S(=O)(=O)NCN(C)C)c1 (computed, isolated molecules, 298.15 K, ±3 kJ/mol)

bond	radicals formed	enthalpy of homolysis (kJ/mol)
C-H	Cc1cc[c]c(S(=O)(=O)NCN(C)C)c1 + hydrogen atom, [H]	479
C-H	Cc1[c]c(S(=O)(=O)NCN(C)C)ccc1 + hydrogen atom, [H]	477
C-H	Cc1c[c]cc(S(=O)(=O)NCN(C)C)c1 + hydrogen atom, [H]	472
C-H	Cc1[c]ccc(S(=O)(=O)NCN(C)C)c1 + hydrogen atom, [H]	472
C-C	methyl radical, [CH3] + CN(C)CNS(=O)(=O)c1c[c]ccc1	435
N-H	Cc1cccc(S(=O)(=O)[N]CN(C)C)c1 + hydrogen atom, [H]	430
C-H	[CH2]N(C)CNS(=O)(=O)c1cccc(C)c1 + hydrogen atom, [H]	392
C-H	Cc1cccc(S(=O)(=O)N[CH]N(C)C)c1 + hydrogen atom, [H]	383
C-H	[CH2]c1cccc(S(=O)(=O)NCN(C)C)c1 + hydrogen atom, [H]	378
C-S	Cc1c[c]ccc1 + CN(C)CN[S](=O)=O	356
C-N	Cc1cccc(S([NH])(=O)=O)c1 + [CH2]N(C)C	351
C-N	C[N]CNS(=O)(=O)c1cccc(C)c1 + methyl radical, [CH3]	332
C-N	[CH2]NS(=O)(=O)c1cccc(C)c1 + C[N]C	325
N-S	Cc1cccc([S](=O)=O)c1 + CN(C)C[NH]	312